A relaxed molecule, computed positions (Å). Atoms in the order of the SMILES, hydrogens last

NCC[C@@H](CC=O)C(N)=O

Bonds of each atom but hydrogen, with their lengths:
N1: C2 1.459, H11 1.013, H12 1.010
C2: N1 1.459, C3 1.527, H13 1.092, H14 1.097
C3: C2 1.527, C4 1.533, H15 1.092, H16 1.088
C4: C3 1.533, C5 1.531, C8 1.531, H17 1.095
C5: C4 1.531, C6 1.496, H18 1.094, H19 1.095
C6: C5 1.496, O7 1.212, H20 1.103
O7: C6 1.212
C8: C4 1.531, N9 1.354, O10 1.220
N9: C8 1.354, H21 1.005, H22 1.007
O10: C8 1.220

{"atoms": ["N", "C", "C", "C", "C", "C", "O", "C", "N", "O", "H", "H", "H", "H", "H", "H", "H", "H", "H", "H", "H", "H"],
 "positions": [[1.151, -1.159, 1.571], [1.887, -0.007, 1.06], [0.954, 1.117, 0.614], [-0.252, 0.688, -0.229], [0.137, -0.367, -1.268], [-0.697, -0.454, -2.507], [-1.702, 0.184, -2.733], [-1.419, 0.263, 0.667], [-2.543, -0.11, 0.01], [-1.358, 0.275, 1.885], [0.459, -0.858, 2.247], [1.779, -1.806, 2.026], [2.489, -0.346, 0.214], [2.59, 0.421, 1.785], [1.545, 1.83, 0.035], [0.579, 1.643, 1.49], [-0.617, 1.566, -0.772], [0.189, -1.36, -0.812], [1.153, -0.169, -1.624], [-0.321, -1.163, -3.264], [-3.358, -0.281, 0.572], [-2.645, 0.091, -0.971]]}